Reaction enthalpies from bond strengths, computed (isolated molecules, 298.15 K, bond dissociation enthalpies in kcal/mol, ±0.5 kcal/mol)

C=CCSC=C[N+](=O)[O-] + ammonia (N) -> C=CC(N)SC=C[N+](=O)[O-] + hydrogen ([H][H]): ΔH 15.6 kcal/mol
  broken: C-H in C=CCSC=C[N+](=O)[O-] 84.3, N-H in ammonia (N) 107.2
  formed: C-N in C=CC(N)SC=C[N+](=O)[O-] 71.8, H-H in hydrogen ([H][H]) 104.1

C=CSC(C=C)C(=O)O + hydrogen bromide (Br) -> C=CBr + C=CC(S)C(=O)O: ΔH 5.8 kcal/mol
  broken: C-S in C=CSC(C=C)C(=O)O 86.5, Br-H in hydrogen bromide (Br) 87.2
  formed: C-Br in C=CBr 79.8, S-H in C=CC(S)C(=O)O 88.1

C=CSC(C=C)C(C)C + hydrogen peroxide (OO) -> water (O) + C=CSC(C=C)C(C)(C)O: ΔH -68.1 kcal/mol
  broken: H-C in C=CSC(C=C)C(C)C 96.2, O-O in hydrogen peroxide (OO) 50.1
  formed: H-O in water (O) 118.6, C-O in C=CSC(C=C)C(C)(C)O 95.8